Reaction enthalpies from bond strengths (calculated, gas phase, 298.15 K, bond dissociation enthalpies in kJ/mol, ±2 kJ/mol):

N#CC(N)CCl + chloromethane, CCl → chloroethane, CCCl + N#CC(N)Cl
Broken: C-C in N#CC(N)CCl 300, C-Cl in chloromethane, CCl 350
Formed: C-C in chloroethane, CCCl 373, C-Cl in N#CC(N)Cl 277
ΔH = 650 - 650 = 0 kJ/mol

C#CCCc1cccc(S)c1 + hydrogen fluoride, F → FCc1cccc(S)c1 + propyne, C#CC
Broken: C-C in C#CCCc1cccc(S)c1 279, F-H in hydrogen fluoride, F 570
Formed: C-F in FCc1cccc(S)c1 414, C-H in propyne, C#CC 383
ΔH = 849 - 797 = 52 kJ/mol